Conformers (computed, isolated molecules, atoms numbered as in the SMILES, hydrogens last, from a machine-learned potential, ±0.4 kJ/mol)

CC/C=C/C(=O)COC:

conformer,shape,energy above the lowest (kJ/mol)
1,C1-C2-C3-C4 0°; C3-C4-C5-O6 -5°; C4-C5-C7-O8 -31°; C5-C7-O8-C9 -71°,0.00
2,C1-C2-C3-C4 0°; C3-C4-C5-O6 0°; C4-C5-C7-O8 -2°; C5-C7-O8-C9 -179°,0.14
3,C1-C2-C3-C4 119°; C3-C4-C5-O6 -4°; C4-C5-C7-O8 -30°; C5-C7-O8-C9 -72°,0.78
4,C1-C2-C3-C4 119°; C3-C4-C5-O6 4°; C4-C5-C7-O8 31°; C5-C7-O8-C9 71°,0.81
5,C1-C2-C3-C4 118°; C3-C4-C5-O6 0°; C4-C5-C7-O8 0°; C5-C7-O8-C9 180°,0.89

CC/C=C\C(=O)COC:

conformer,shape,energy above the lowest (kJ/mol)
1,C1-C2-C3-C4 -92°; C3-C4-C5-O6 18°; C4-C5-C7-O8 31°; C5-C7-O8-C9 72°,0.00
2,C1-C2-C3-C4 93°; C3-C4-C5-O6 -18°; C4-C5-C7-O8 -3°; C5-C7-O8-C9 -177°,0.74
3,C1-C2-C3-C4 -89°; C3-C4-C5-O6 10°; C4-C5-C7-O8 -31°; C5-C7-O8-C9 -72°,0.99
4,C1-C2-C3-C4 148°; C3-C4-C5-O6 13°; C4-C5-C7-O8 -2°; C5-C7-O8-C9 -180°,1.99
5,C1-C2-C3-C4 -94°; C3-C4-C5-O6 16°; C4-C5-C7-O8 -178°; C5-C7-O8-C9 -74°,2.58

CC/C=C/C(=O)CSC:

conformer,shape,energy above the lowest (kJ/mol)
1,C1-C2-C3-C4 0°; C3-C4-C5-O6 5°; C4-C5-C7-S8 -73°; C5-C7-S8-C9 -64°,0.00
2,C1-C2-C3-C4 -120°; C3-C4-C5-O6 6°; C4-C5-C7-S8 -74°; C5-C7-S8-C9 -65°,0.76
3,C1-C2-C3-C4 -117°; C3-C4-C5-O6 -177°; C4-C5-C7-S8 -81°; C5-C7-S8-C9 -65°,2.19
4,C1-C2-C3-C4 122°; C3-C4-C5-O6 -177°; C4-C5-C7-S8 -82°; C5-C7-S8-C9 -65°,2.37
5,C1-C2-C3-C4 -1°; C3-C4-C5-O6 178°; C4-C5-C7-S8 -174°; C5-C7-S8-C9 -68°,10.13

CC/C=C\C(=O)CSC:

conformer,shape,energy above the lowest (kJ/mol)
1,C1-C2-C3-C4 -92°; C3-C4-C5-O6 18°; C4-C5-C7-S8 -76°; C5-C7-S8-C9 -66°,0.00
2,C1-C2-C3-C4 -133°; C3-C4-C5-O6 -17°; C4-C5-C7-S8 78°; C5-C7-S8-C9 67°,1.45

CC/C=C/C(=O)C[N+](=O)[O-]:

conformer,shape,energy above the lowest (kJ/mol)
1,C1-C2-C3-C4 -1°; C3-C4-C5-O6 -5°; C4-C5-C7-N8 -22°; C5-C7-N8-O9 -80°,0.00
2,C1-C2-C3-C4 119°; C3-C4-C5-O6 -167°; C4-C5-C7-N8 57°; C5-C7-N8-O9 -129°,0.97
3,C1-C2-C3-C4 0°; C3-C4-C5-O6 168°; C4-C5-C7-N8 -57°; C5-C7-N8-O9 -52°,1.03
4,C1-C2-C3-C4 118°; C3-C4-C5-O6 -5°; C4-C5-C7-N8 -26°; C5-C7-N8-O9 -74°,1.30
5,C1-C2-C3-C4 0°; C3-C4-C5-O6 -180°; C4-C5-C7-N8 -179°; C5-C7-N8-O9 89°,1.86

CC/C=C\C(=O)C[N+](=O)[O-]:

conformer,shape,energy above the lowest (kJ/mol)
1,C1-C2-C3-C4 92°; C3-C4-C5-O6 -18°; C4-C5-C7-N8 -34°; C5-C7-N8-O9 104°,0.00
2,C1-C2-C3-C4 90°; C3-C4-C5-O6 -14°; C4-C5-C7-N8 6°; C5-C7-N8-O9 86°,0.58
3,C1-C2-C3-C4 -147°; C3-C4-C5-O6 -18°; C4-C5-C7-N8 -29°; C5-C7-N8-O9 -78°,0.97
4,C1-C2-C3-C4 -136°; C3-C4-C5-O6 -21°; C4-C5-C7-N8 -29°; C5-C7-N8-O9 -76°,1.04
5,C1-C2-C3-C4 -88°; C3-C4-C5-O6 8°; C4-C5-C7-N8 -27°; C5-C7-N8-O9 106°,1.13